Bonds broken and formed (computed, isolated molecules, 298.15 K, bond dissociation enthalpies in kJ/mol, ±2 kJ/mol):

NCc1ccc(F)cn1 + N -> Nc1ccc(F)cn1 + CN
Broken: C-C in NCc1ccc(F)cn1 389.7, N-H in N 448.6
Formed: C-N in Nc1ccc(F)cn1 438.8, C-H in CN 387.8
ΔH = 838.3 - 826.6 = 11.7 kJ/mol